Geometry (calculated, gas phase, Å, at the energy minimum):

45
C19H22N2O2
H -0.4421 -2.7079 1.4053
C -1.8454 1.5499 1.7155
H -2.0736 -0.5390 4.2915
C 1.1391 0.8183 -4.3962
C -1.1344 -1.0813 4.1785
C -0.9190 -0.6554 1.6970
H -1.1061 2.9119 3.1815
O -2.0747 0.1550 1.5059
O 1.3114 -0.5417 0.7448
H -0.5908 -1.0140 5.1231
C -0.2818 -0.4510 3.0772
C 1.6785 1.1117 -5.6712
C 0.1334 0.2274 -1.8333
C -1.4662 -2.5276 3.8628
C -1.3608 -2.1097 1.5082
H -0.5356 -3.1160 3.8157
H -2.0640 1.5946 3.8440
H 1.0038 1.3708 -6.4769
C 2.0117 0.4773 -3.3324
C 1.4910 0.1823 -2.0477
H 4.0723 0.1796 -2.7685
H 3.4375 1.2973 -6.8591
C -0.0342 1.0358 3.3295
H -2.0939 -2.9557 4.6432
H -1.9236 -2.1819 0.5772
H -1.4739 0.0686 -0.5414
C -1.3066 1.8424 3.0999
C 3.0330 1.0700 -5.8831
N -0.4731 -0.0450 -0.5985
H -2.8102 2.0240 1.5485
C 3.9049 0.7306 -4.8249
H 0.7463 1.3891 2.6511
N -2.1977 -2.5553 2.6052
H 4.9709 0.6996 -5.0005
H 0.6798 -0.9672 3.0458
H 2.1585 -0.0767 -1.2423
H -1.1420 1.9258 0.9619
H -1.8102 0.5931 -2.7119
H -0.9321 1.1083 -4.9438
C 3.4068 0.4404 -3.5808
C -0.7433 0.5663 -2.8969
H -2.5398 -3.4854 2.4097
H 0.3356 1.1764 4.3465
C -0.2542 0.8528 -4.1401
C 0.1150 -0.3886 0.5801
SMILES: O=C(Nc1ccc2ccccc2c1)[C@@]12CNCC[C@@H]1CCCO2

45
C19H22N2O2
C 2.0789 -0.7301 2.5027
C 1.4288 -1.2356 1.2110
O 0.6025 -2.3648 1.4920
C -3.9167 2.8163 -4.3554
C 4.1627 -0.2139 1.2262
C -1.2149 1.2362 -1.5125
H -1.4725 3.8121 -2.2088
C -1.2015 -0.1167 -1.2653
H -1.1286 -1.3569 2.0257
H 3.1338 0.0572 -0.5077
O 0.8682 1.0144 0.4697
H -3.0424 4.7317 -3.8666
H -0.7175 -1.3094 4.4150
C -2.1214 1.7706 -2.4623
H 2.5841 -1.6232 2.8957
H -0.5382 1.8904 -0.9882
C -3.0292 3.6701 -3.6639
C -3.0144 0.9166 -3.1566
C 0.1217 -1.5548 3.7621
H 1.4833 -0.0157 4.4458
C -2.1536 3.1602 -2.7397
C 0.6178 -0.1788 0.4379
C -3.9083 1.4679 -4.1052
H -4.5854 0.8067 -4.6304
H -0.9511 -3.0263 2.5868
H 2.7091 1.2394 1.8910
H -0.4303 -1.7394 -0.2437
C 1.0136 -0.3422 3.5165
C -2.9764 -0.4716 -2.8742
H 2.1097 -2.0695 -0.6720
H 0.7024 -2.3401 4.2506
H -2.0741 -2.0370 -1.7507
H -4.6012 3.2300 -5.0822
H 3.0172 -2.5786 0.7526
H 3.6707 0.5291 3.1908
H -3.6532 -1.1344 -3.3969
C -0.4257 -2.0838 2.4493
C 2.5424 -1.7227 0.2671
H 0.4276 0.4982 3.1354
N -0.3381 -0.7412 -0.3532
N 3.5507 -0.7159 -0.0025
C 3.1588 0.3154 2.2486
C -2.0977 -0.9740 -1.9565
H 4.7252 -1.0431 1.6656
H 4.8833 0.5570 0.9565
SMILES: O=C(Nc1ccc2ccccc2c1)[C@@]12CNCC[C@H]1CCCO2

58
C17H37PSSi2
C -2.8811 -0.5802 -2.5430
H 1.2038 0.1259 -2.5936
H 0.4886 3.3876 -1.7439
H -4.0895 -0.6158 0.3629
C 3.2069 1.1529 3.0987
C -3.7820 -1.7365 -2.1951
C -3.0469 -0.3320 0.4975
C 2.5243 0.5103 0.1840
H -1.7091 -2.3350 -2.0190
H -0.7240 2.7438 1.0452
Si 0.9893 1.5001 -0.2282
H -4.3997 -3.3934 0.0767
H -2.8629 -0.2320 1.5673
H 6.1589 0.5736 1.8585
H 0.0439 1.5464 2.0881
H -1.1824 0.9715 -1.1315
S -0.7241 0.5918 -3.8090
H -0.5194 -2.3496 2.4751
H 5.1840 -0.8418 1.4617
H -1.9117 -1.4598 -4.2331
H -0.4695 -0.5052 0.9981
C -2.1961 -0.4694 -3.8716
C 1.3943 2.8504 -1.4570
H 2.9508 0.1299 3.3808
H 3.9782 1.5016 3.7876
C 4.2262 2.9962 0.8895
C -2.4102 -1.6325 -1.5806
H 2.2109 -0.4466 0.6197
H 4.5312 3.0863 -0.1544
H 5.7675 0.2133 0.1771
H -1.7279 -3.4888 3.0526
C -0.6391 -0.8101 -0.0397
C -3.8735 -3.3103 1.0264
P -2.0852 -3.0163 0.7213
C -0.2936 0.3489 -0.9973
H 1.8371 2.4486 -2.3700
C -2.0906 -1.3427 -0.1260
H 3.0173 0.2609 -0.7636
H 2.0971 3.5714 -1.0386
H 0.8762 3.0524 1.7127
C 0.2297 2.2764 1.2990
H -3.9767 -4.2606 1.5499
C -1.5786 -2.5991 2.4402
H 0.1009 -1.2152 -2.4853
H 2.3219 1.7715 3.2488
H 5.0479 3.3614 1.5081
H -2.1556 -1.7825 2.8764
C 0.1596 -0.1305 -2.3989
H -4.6498 -1.5079 -1.5939
C 5.3772 0.1988 1.1959
H 3.3746 3.6598 1.0467
H -4.3370 -2.5288 1.6291
H -3.9325 -2.5140 -2.9307
Si 3.8192 1.2243 1.3326
H 0.0590 -1.6343 -0.2263
H -2.9136 0.6576 0.0568
H -3.1759 0.3667 -2.1113
H -2.8385 -0.0094 -4.6235
SMILES: CP(C)[C@@]1(C)C[C@@H]([Si](C)(C)C[Si](C)(C)C)CSC[C@H]2C[C@@H]21

58
C17H37PSSi2
H -0.3071 2.3236 3.2034
H 1.8820 1.7176 -3.8098
P -1.3966 2.4782 0.8711
H 0.7416 -3.3654 0.8434
H 1.7704 -2.3434 -5.0185
S 2.2286 -0.9026 1.8752
C -2.8605 0.6679 2.5124
H 4.4888 -1.5827 -3.7310
C 1.8807 -1.8027 -1.8174
H 0.2524 -1.5551 3.1135
H -0.9732 -1.1445 1.7203
H -1.1547 -2.5029 -2.8636
H 1.4802 1.1067 4.0167
H 0.0365 -4.1601 -0.5692
C -1.1784 -1.6444 -2.1896
H 2.6587 -1.6775 -1.0561
H -0.1179 0.6357 -0.6047
H 4.3316 0.0465 -4.3894
C -0.5108 1.2598 3.1294
C -2.6024 2.0846 -0.4622
H -1.1328 -0.7418 -2.8016
H -3.4602 3.2905 1.9774
C -0.6220 0.6199 4.4896
H -3.1487 1.4093 3.2559
H 1.6459 -0.7083 -5.6636
H 1.6804 -1.3333 4.1022
H 0.3325 -1.3762 -4.6960
H 2.0472 1.5313 -2.0678
H 4.5975 -0.1870 -2.6616
H -3.5756 1.7714 -0.0827
H 1.3222 1.2259 1.2735
C -0.0239 -3.2784 0.0723
C 0.1135 -0.1606 0.1160
H -2.8846 -0.3105 2.9973
H -0.6487 1.2487 5.3674
H -1.9925 3.8586 2.7979
H 2.1819 0.4237 -0.0199
C 1.0967 -0.8936 3.2921
Si 2.2361 -0.6598 -3.2584
C 4.0839 -0.5882 -3.5369
C -1.4594 0.9400 1.9561
H -2.7419 2.9891 -1.0550
H -1.9685 -0.4890 0.4676
Si 0.2273 -1.7295 -0.9476
H 0.5280 1.1179 -2.8589
C 0.6538 0.4790 3.7067
H -3.6117 0.6549 1.7222
C -2.4429 3.6515 1.8277
H -1.0034 -3.2894 0.5537
H -1.2224 -0.2772 4.5589
H 2.0051 -2.8250 -2.1954
C 1.6138 1.0826 -2.9630
H -2.1459 -1.6550 -1.6835
C 1.4171 -1.3342 -4.7994
C -1.0832 -0.2719 1.0752
C 1.4307 0.2727 0.7569
H -2.4825 4.5901 1.2753
H -2.2128 1.3124 -1.1243
SMILES: CP(C)[C@@]1(C)C[C@H]([Si](C)(C)C[Si](C)(C)C)CSC[C@@H]2C[C@@H]21